Distorted molecules: computed positions (Å) and forces (eV/Å, ±0.009); atoms in the order of the SMILES, hydrogens last

C=CC(C=C)N/C=C\Br

Energy above the relaxed shape: 3.34 eV

Positions:
C1 -0.67 -1.35 2.48
C2 0.45 -0.86 1.79
C3 0.41 -0.70 0.36
C4 -0.73 -1.21 -0.34
C5 -1.61 -0.40 -1.06
N6 0.83 0.70 -0.07
C7 1.13 1.11 -1.13
C8 1.06 2.27 -1.76
Br9 0.20 3.58 -0.92
H10 -1.63 -1.50 1.99
H11 -0.63 -1.41 3.57
H12 1.30 -0.64 2.28
H13 1.37 -1.35 -0.01
H14 -1.13 -2.29 -0.42
H15 -2.45 -0.94 -1.64
H16 -1.48 0.71 -1.25
H17 0.02 1.30 0.48
H18 1.78 0.27 -1.76
H19 1.63 2.52 -2.71

Forces:
C1 2.52 1.63 -0.69
C2 -6.06 -1.79 1.54
C3 5.40 -0.84 -2.87
C4 -4.94 0.10 -3.08
C5 0.39 -1.16 -0.36
N6 -8.36 -3.31 15.77
C7 6.45 0.11 -13.89
C8 1.84 -0.49 -2.76
Br9 -1.46 2.48 1.20
H10 0.24 -0.13 -0.02
H11 -0.03 -0.21 -0.43
H12 2.89 0.73 1.67
H13 -1.93 1.20 0.48
H14 1.54 1.50 0.78
H15 1.41 1.20 1.13
H16 -0.16 -1.45 0.37
H17 2.80 -0.99 -1.68
H18 -1.44 1.94 1.20
H19 -1.11 -0.52 1.63

CC(=O)N/C=C/C=C\C=C\c1ccc(Cl)cc1

Energy above the relaxed shape: 5.46 eV

Positions:
C1 2.85 2.70 5.02
C2 1.64 3.19 4.22
O3 1.10 4.14 4.64
N4 1.29 2.18 3.28
C5 0.25 2.43 2.37
C6 -0.20 1.64 1.45
C7 -1.34 1.92 0.51
C8 -1.66 1.21 -0.58
C9 -1.16 0.06 -1.02
C10 -1.53 -0.71 -2.05
C11 -1.13 -1.84 -2.64
C12 0.15 -2.39 -2.19
C13 0.68 -3.59 -2.81
C14 0.00 -4.30 -3.86
Cl15 0.54 -5.67 -4.54
C16 -1.36 -3.67 -4.18
C17 -1.79 -2.59 -3.66
H18 3.40 3.63 5.23
H19 2.50 2.38 5.78
H20 3.46 2.13 4.48
H21 1.86 1.38 3.18
H22 -0.33 3.32 2.52
H23 0.50 0.81 1.26
H24 -2.00 2.85 0.84
H25 -2.67 1.60 -1.03
H26 -0.24 -0.43 -0.55
H27 -2.52 -0.26 -2.45
H28 0.68 -1.90 -1.55
H29 1.78 -4.07 -2.38
H30 -1.79 -4.22 -4.88
H31 -2.85 -2.16 -3.93

Forces:
C1 2.38 7.94 -8.13
C2 3.35 -5.17 0.51
O3 -2.88 2.89 -0.65
N4 -2.11 3.25 -0.58
C5 0.04 1.40 2.41
C6 -0.35 -2.03 -3.40
C7 0.67 1.97 2.77
C8 -4.83 4.20 0.71
C9 5.41 -5.51 -0.20
C10 -6.27 5.27 -0.28
C11 4.90 -5.21 -0.55
C12 -4.02 -4.01 -5.94
C13 2.19 -1.16 0.88
C14 -2.72 5.54 3.23
Cl15 0.70 -1.93 -1.07
C16 6.76 -4.42 0.40
C17 -4.29 6.14 2.50
H18 -0.16 -0.49 0.19
H19 -3.98 -4.57 9.83
H20 2.39 -2.87 -1.84
H21 0.58 -0.40 -0.01
H22 0.17 0.73 0.67
H23 -0.73 -0.39 -0.29
H24 1.42 -1.99 -0.86
H25 1.89 -0.81 0.23
H26 -1.09 1.40 0.09
H27 1.34 -0.88 -0.08
H28 3.05 2.53 3.71
H29 -3.34 1.56 -1.38
H30 -2.57 -1.96 -3.06
H31 2.09 -1.01 0.23

O=C(/C=C(\O)Cl)CC(F)F

Energy above the relaxed shape: 7.44 eV

Positions:
O1 -0.71 1.02 0.81
C2 0.22 0.17 0.23
C3 0.81 0.75 -0.86
C4 0.75 2.25 -1.37
O5 -0.16 2.85 -0.67
Cl6 1.58 2.77 -2.61
C7 0.38 -1.22 0.82
C8 -1.03 -1.83 0.86
F9 -0.72 -3.00 1.42
F10 -1.68 -1.98 -0.26
H11 1.50 0.30 -1.38
H12 -0.52 2.62 0.01
H13 0.91 -1.69 -0.09
H14 0.76 -1.02 1.51
H15 -1.71 -1.40 1.63

Forces:
O1 2.87 -3.62 -0.75
C2 -5.42 5.24 2.63
C3 0.25 5.51 -1.91
C4 -4.03 -8.54 7.65
O5 7.60 9.56 -16.44
Cl6 1.16 1.64 -2.15
C7 -10.91 -2.39 -23.48
C8 1.07 1.38 3.94
F9 -0.30 -3.09 0.25
F10 0.01 -0.15 -1.52
H11 3.43 -2.79 -2.47
H12 -6.41 -6.60 13.73
H13 -0.18 -0.26 2.19
H14 10.49 3.49 19.24
H15 0.36 0.63 -0.91